Calculated isomers (isolated molecules, 298.15 K)

C11H16OSi (±1 kJ/mol)

isomer,ΔH relative to the lowest isomer listed (kJ/mol)
C[Si](C)(C)/C=C\C=C/c1ccco1,17
C[Si](C)(C)/C=C/C=C\c1ccco1,12
C[Si](C)(C)/C=C\C=C\c1ccco1,6
C[Si](C)(C)/C=C/C=C/c1ccco1,0

C13H24N4O4S (±1.3 kJ/mol)

isomer,ΔH relative to the lowest isomer listed (kJ/mol)
CO[C@H]1CC[C@@H](CCCCO[C@@H](CO)Oc2nnsn2)NC1,8
CO[C@H]1CC[C@@H](CCCCO[C@H](CO)Oc2nnsn2)NC1,6
CO[C@H]1CC[C@H](CCCCO[C@H](CO)Oc2nnsn2)NC1,0

C15H18O (±1.1 kJ/mol)

isomer,ΔH relative to the lowest isomer listed (kJ/mol)
Cc1ccc(/C=C\C(=O)CC2CCC2)cc1,17
Cc1ccc(/C=C/C(=O)CC2CCC2)cc1,0

C5H7BrS2 (±1.5 kJ/mol)

isomer,ΔH relative to the lowest isomer listed (kJ/mol)
CC#CCSSCBr,28
C=C[C@H](Br)S/C=C\S,0

C4H10OSi2 (±1.4 kJ/mol)

isomer,ΔH relative to the lowest isomer listed (kJ/mol)
C#CCCO[SiH2][SiH3],24
CC#CCO[SiH2][SiH3],16
C#CC[SiH2]OC[SiH3],0

C2H4FNO (±0.6 kJ/mol)

isomer,ΔH relative to the lowest isomer listed (kJ/mol)
O[C@H]1C[N@@]1F,11
O[C@H]1C[N@]1F,0

C11H13Br2F3N2O5S (±1.4 kJ/mol)

isomer,ΔH relative to the lowest isomer listed (kJ/mol)
CS[C@]1(C(N)=O)[C@H](C)[C@H](C=O)[C@@](Br)([N+](=O)[O-])C[C@@]1(Br)OC(F)(F)F,13
CS[C@]1(C(N)=O)[C@H](C)[C@@H](C=O)[C@](Br)([N+](=O)[O-])C[C@@]1(Br)OC(F)(F)F,10
CS[C@]1(C(N)=O)[C@H](C)[C@@H](C=O)[C@](Br)([N+](=O)[O-])C[C@]1(Br)OC(F)(F)F,3
CS[C@]1(C(N)=O)[C@H](C)[C@H](C=O)[C@](Br)([N+](=O)[O-])C[C@@]1(Br)OC(F)(F)F,0

C10H11N3O2 (±3 kJ/mol)

isomer,ΔH relative to the lowest isomer listed (kJ/mol)
N#CCC[C@H](N)c1ccc([N+](=O)[O-])cc1,326
NC(=O)[C@H]1c2cccnc2C[C@@H]1/C=N\O,147
CC(=O)[C@H](CO)c1nc2ccncc2[nH]1,30
NC(=O)[C@H]1C(=O)N[C@@H]1c1ccc(N)cc1,0